Reaction enthalpies from bond strengths, calculated (gas phase, 298.15 K, bond dissociation enthalpies in kJ/mol, from a machine-learned potential, ±1.9 kJ/mol)

NC(S)CC(=O)O + N -> NC(=O)O + CC(N)S: ΔH -22.5 kJ/mol
  broken: C-C in NC(S)CC(=O)O 388.7, N-H in N 448.6
  formed: C-N in NC(=O)O 435.2, C-H in CC(N)S 424.6

NCC(N)CBr + OO -> NO + NC(CO)CBr: ΔH -96.0 kJ/mol
  broken: N-C in NCC(N)CBr 364.8, O-O in OO 209.5
  formed: N-O in NO 265.9, C-O in NC(CO)CBr 404.4